# Bond lengths and angles of CN(C)[C@H]1C(=O)NC(=O)[C@@H]1C=O, computed (isolated molecules, atoms numbered as in the SMILES, hydrogens last)

bond: length (Å)
C1-N2: 1.458
N2-C3: 1.455
N2-C4: 1.452
C4-C5: 1.535
C5=O6: 1.204
C5-N7: 1.389
N7-C8: 1.380
C8=O9: 1.204
C8-C10: 1.522
C10-C11: 1.519
C11=O12: 1.203
C10-C4: 1.525
C1-H13: 1.095
C1-H14: 1.088
C1-H15: 1.089
C3-H16: 1.088
C3-H17: 1.098
C3-H18: 1.090
C4-H19: 1.091
N7-H20: 1.008
C10-H21: 1.092
C11-H22: 1.100

angle: value (degrees)
C1-N2-C3: 110.7
C1-N2-C4: 112.4
C3-N2-C4: 113.1
N2-C4-C5: 114.2
N2-C4-C10: 113.2
C5-C4-C10: 104.1
C4-C5-O6: 127.7
C4-C5-N7: 107.7
O6-C5-N7: 124.6
C5-N7-C8: 114.7
N7-C8-O9: 125.9
N7-C8-C10: 106.9
O9-C8-C10: 127.2
C8-C10-C11: 108.8